Computed electron affinities of radicals (isolated molecules, 298.15 K, machine-learned potential, ±2 kJ/mol)

radical: anion; electron affinity (kJ/mol)
[CH2]C(=O)NC(C)(C)CC=C: C=CCC(C)(C)NC([CH2-])=O; 160
[CH2]C(=O)OC(C)(C)CC=C: C=CCC(C)(C)OC([CH2-])=O; 180
C=CCC(C)(C)[N]C(C)=O: C=CCC(C)(C)[N-]C(C)=O; 268